Molecules relaxed and distorted, calculated positions (Å). Atoms in the order of the SMILES, hydrogens last

**CC[C@@H]1COC(=O)[C@@H]1c1ccc(C)cc1**

Relaxed:
Positions:
C1 0.702 -2.830 -2.113
C2 0.498 -1.412 -1.596
C3 1.727 -0.881 -0.878
C4 2.092 -1.664 0.379
O5 2.881 -0.770 1.180
C6 2.667 0.517 0.804
O7 3.219 1.435 1.331
C8 1.647 0.555 -0.326
C9 0.283 0.945 0.193
C10 -0.597 1.632 -0.640
C11 -1.881 1.949 -0.216
C12 -2.325 1.590 1.056
C13 -3.702 1.960 1.532
C14 -1.439 0.912 1.891
C15 -0.152 0.596 1.471
H16 0.891 -3.527 -1.296
H17 1.551 -2.880 -2.795
H18 -0.179 -3.182 -2.647
H19 -0.356 -1.379 -0.918
H20 0.255 -0.748 -2.429
H21 2.583 -0.922 -1.558
H22 1.201 -1.950 0.943
H23 2.695 -2.548 0.189
H24 1.971 1.291 -1.059
H25 -0.274 1.924 -1.631
H26 -2.547 2.484 -0.880
H27 -4.398 2.032 0.698
H28 -3.690 2.925 2.038
H29 -4.085 1.223 2.234
H30 -1.755 0.632 2.888
H31 0.516 0.087 2.155

8.348 eV higher:
Positions:
C1 0.703 -2.722 -2.115
C2 0.616 -1.297 -1.647
C3 1.852 -0.883 -0.848
C4 2.041 -1.730 0.492
O5 2.787 -0.844 1.172
C6 2.582 0.340 0.817
O7 3.206 1.441 1.291
C8 1.660 0.462 -0.321
C9 0.263 0.962 0.105
C10 -0.668 1.618 -0.542
C11 -1.801 1.895 -0.277
C12 -2.375 1.696 1.043
C13 -3.760 1.999 1.543
C14 -1.408 0.894 2.021
C15 -0.339 0.628 1.421
H16 0.892 -3.440 -1.373
H17 1.612 -2.947 -2.823
H18 -0.069 -3.144 -2.684
H19 -0.370 -1.479 -0.866
H20 0.255 -0.826 -2.393
H21 2.664 -0.987 -1.528
H22 1.262 -1.915 0.950
H23 2.749 -2.512 0.219
H24 1.976 1.316 -1.049
H25 -0.234 1.837 -1.685
H26 -2.498 2.487 -0.837
H27 -4.413 1.919 0.702
H28 -3.746 2.858 2.121
H29 -4.046 1.197 2.226
H30 -1.656 0.638 2.889
H31 0.399 0.158 1.983

**OOCC1CC1**

1.020 eV higher:
Positions:
O1 -0.970 -2.218 0.691
O2 -0.930 -1.890 -0.656
C3 0.026 -0.889 -0.909
C4 -0.240 0.441 -0.438
C5 0.116 0.863 1.062
C6 0.916 1.311 -0.026
H7 -1.651 -1.612 0.983
H8 1.023 -1.296 -0.516
H9 0.263 -0.851 -1.902
H10 -1.122 0.940 -0.819
H11 0.512 0.073 1.691
H12 -0.620 1.404 1.618
H13 0.828 2.479 -0.298
H14 1.913 1.125 -0.177

Relaxed:
Positions:
O1 -0.965 -2.181 0.657
O2 -0.941 -1.836 -0.749
C3 0.092 -0.877 -0.927
C4 -0.238 0.479 -0.386
C5 0.080 0.809 1.046
C6 0.904 1.401 -0.059
H7 -1.656 -1.591 0.977
H8 1.017 -1.255 -0.485
H9 0.207 -0.845 -2.012
H10 -1.121 0.937 -0.810
H11 0.527 0.029 1.644
H12 -0.593 1.464 1.577
H13 0.785 2.450 -0.279
H14 1.905 1.017 -0.196